**Calculated isomers (gas phase, 298.15 K)**

C6H9BO4 (±0.2 kcal/mol):

| isomer | ΔH relative to the lowest isomer listed (kcal/mol) |
| --- | --- |
| C=C(/C=C/C(=O)OC)B(O)O | 0.0 |
| C=C(/C=C\C(=O)OC)B(O)O | 1.4 |

C11H12ClF (±0.6 kcal/mol):

| isomer | ΔH relative to the lowest isomer listed (kcal/mol) |
| --- | --- |
| C=C(C)[C@@H](F)Cc1ccc(Cl)cc1 | 0.0 |
| C=C[C@@H](Cl)CCc1ccc(F)cc1 | 2.0 |
| C=CCC[C@@H](Cl)c1ccc(F)cc1 | 2.8 |
| Fc1ccc(C[C@@H](Cl)C2CC2)cc1 | 7.6 |

C12H9N7O2S (±0.3 kcal/mol):

| isomer | ΔH relative to the lowest isomer listed (kcal/mol) |
| --- | --- |
| O=C(Nc1cnnnc1/C=N/O)Nc1cccc2nscc12 | 0.0 |
| O=C(Nc1cnnnc1/C=N\O)Nc1cccc2nscc12 | 6.9 |

C4H4N2OS2 (±0.4 kcal/mol):

| isomer | ΔH relative to the lowest isomer listed (kcal/mol) |
| --- | --- |
| NC(=O)c1csc(S)n1 | 0.0 |
| CC(=O)c1nsc(S)n1 | 17.2 |

C7H13NO3 (±0.2 kcal/mol):

| isomer | ΔH relative to the lowest isomer listed (kcal/mol) |
| --- | --- |
| COC(=O)CO/C=C\N(C)C | 0.0 |
| COC(=O)CO/C=C/N(C)C | 0.3 |

C8H16SSi (±0.5 kcal/mol):

| isomer | ΔH relative to the lowest isomer listed (kcal/mol) |
| --- | --- |
| C=CS[C@@H](C=C)[Si](C)(C)C | 0.0 |
| C[Si](C)(C)/C=C(\S)C1CC1 | 1.9 |
| CSCC=C=C[Si](C)(C)C | 6.7 |

C5H5NO4 (±0.5 kcal/mol):

| isomer | ΔH relative to the lowest isomer listed (kcal/mol) |
| --- | --- |
| CC(=O)NC(=O)C(=O)C=O | 0.0 |
| C#CCN(C(=O)O)C(=O)O | 2.9 |
| CC#CN(C(=O)O)C(=O)O | 7.0 |
| C#CN(CC(=O)O)C(=O)O | 15.2 |
| NC(=O)C(=O)C(=O)[C@@H]1CO1 | 28.4 |
| C#CN(OC(C)=O)C(=O)O | 59.3 |

C11H19N3OS (±0.7 kcal/mol):

| isomer | ΔH relative to the lowest isomer listed (kcal/mol) |
| --- | --- |
| O=C(N[C@@H]1CCSN1)N[C@@H]1C[C@H]2CCC[C@H]21 | 0.0 |
| CN(O)[C@@H]1CC[C@H](N(C)c2cc[nH]c2)CS1 | 45.2 |